## Conformers (computed, gas phase, atoms numbered as in the SMILES, hydrogens last, from a machine-learned potential, ±0.004 eV)

### CC(C)(C)[C@@H](CN)N=O

conformer  shape                                                                      relative energy (eV)
1          C1-C2-C5-C6 -52°; C2-C5-C6-N7 -170°; C5-C6-N7-H22 -63°; C2-C5-N8-O9 137°   0.000
2          C1-C2-C5-C6 -173°; C2-C5-C6-N7 -168°; C5-C6-N7-H22 -66°; C2-C5-N8-O9 123°  0.032
3          C1-C2-C5-C6 72°; C2-C5-C6-N7 -171°; C5-C6-N7-H22 68°; C2-C5-N8-O9 120°     0.045
4          C1-C2-C5-C6 161°; C2-C5-C6-N7 56°; C5-C6-N7-H22 -171°; C2-C5-N8-O9 -131°   0.070
5          C1-C2-C5-C6 176°; C2-C5-C6-N7 -171°; C5-C6-N7-H22 56°; C2-C5-N8-O9 -118°   0.072

### n1noc(Oc2nnon2)n1

conformer  shape                               relative energy (eV)
1          O3-C4-O5-C6 -173°; C4-O5-C6-N7 71°  0.000
2          O3-C4-O5-C6 31°; C4-O5-C6-N7 -153°  0.090